Geometry, calculated (isolated molecules, Å, at the energy minimum):

54
C16H30ClFN4OS
N -1.474 0.213 -3.658
H -0.291 2.179 -0.118
C 0.626 -0.636 1.375
H 0.813 -2.388 -6.930
C -1.600 -2.870 -4.494
C -0.770 -2.191 -3.430
H -1.347 -3.296 -6.588
H -1.132 -0.421 2.607
H 0.028 -1.351 0.785
H 1.633 1.667 5.934
H 0.774 -0.577 5.307
H 0.050 3.529 6.340
H 1.644 1.468 -1.012
H -2.277 -0.078 -4.199
O 1.257 1.009 -3.336
C -0.010 3.096 4.230
C -0.048 -0.495 2.733
C -0.350 1.973 3.255
C 1.356 0.495 -0.625
S 0.057 -0.642 -5.565
H -0.857 0.061 5.215
Cl 2.249 -1.443 -3.085
C -0.230 2.704 5.683
C 0.474 -2.369 -5.896
C 0.564 1.452 6.022
H 1.314 -2.648 -5.265
H 1.615 -1.084 1.501
H -2.393 -2.194 -4.816
H 0.755 2.939 1.858
C -0.284 1.592 0.800
H -0.362 -4.305 -5.543
C 0.198 0.321 5.072
C -0.732 -3.289 -5.690
C 0.761 -0.177 -2.906
H 1.043 3.366 4.088
H 1.426 0.918 -4.284
H 0.385 1.149 7.055
N 0.814 0.635 0.693
C -0.392 -0.738 -3.797
H 1.484 0.858 3.432
H -0.602 3.973 3.965
H -2.080 -3.739 -4.046
N -0.161 2.508 1.910
H 2.246 -0.139 -0.577
H -1.418 1.741 3.359
F -1.506 -2.143 -2.238
H -1.295 2.513 5.851
C 0.415 0.679 3.599
H -1.732 0.310 -2.685
H -0.005 -0.950 -1.244
H 0.125 -2.770 -3.210
N 0.381 -0.077 -1.575
H -1.258 1.096 0.871
H 0.123 -1.431 3.271

Structure: N[C@]1([C@](O)(Cl)NCN2CC[C@@H]3CCCC[C@H]3NC2)SCCC[C@@H]1F

19
C5H10ClNO2
Cl -2.608 0.837 -1.186
H 0.428 0.828 -1.822
H 0.060 2.144 -0.680
H 0.827 -1.134 1.449
H 0.565 -1.882 -0.118
O -2.181 -1.375 0.212
H 2.918 -0.393 0.514
H -1.362 1.486 1.190
C 2.064 -0.286 -0.149
C 0.445 1.132 -0.767
C -1.506 -0.514 -0.607
N -0.812 0.652 1.361
C -0.314 0.118 0.095
H -0.036 0.915 1.953
C 0.779 -0.938 0.379
H -1.224 -1.031 -1.519
H -2.137 -0.973 1.094
O 1.768 1.100 -0.266
H 2.326 -0.687 -1.133

Structure: N[C@]1([C@@H](O)Cl)CCOC1

42
C15H22N2O3
H -1.852 4.253 -3.123
C -1.406 -0.082 0.353
C -2.072 3.266 -2.711
H 2.749 -2.199 -1.071
H 3.055 -0.877 0.039
H 4.560 -4.787 1.033
C -2.341 2.195 0.747
C -1.078 3.924 -0.453
C 4.031 -2.741 0.572
H -1.339 3.859 1.688
C 0.374 -1.716 0.786
H 3.009 -4.197 2.803
C 1.604 -2.297 0.723
H 3.323 -4.620 -0.202
H -3.231 2.743 0.432
C 3.675 -4.217 0.752
H -0.257 2.617 1.070
H -3.964 0.524 -0.356
H -0.055 3.031 -2.139
C -1.027 2.957 -1.649
O -3.392 3.309 -2.223
H -1.970 2.532 -3.517
H -2.560 1.702 1.694
O -0.432 -2.445 1.588
C -1.178 3.166 0.864
H 0.501 0.006 -0.509
H -3.589 2.408 -1.909
C 2.858 -1.948 -0.013
C -0.161 -0.528 0.159
C -2.005 1.132 -0.310
N 0.278 -3.547 2.071
H -1.958 4.560 -0.551
N -3.241 0.768 -1.023
O -1.056 1.577 -1.250
H -0.198 4.567 -0.466
H 4.900 -2.639 -0.079
H 2.212 -5.423 1.833
H -2.070 -0.615 1.025
H -3.066 -0.053 -1.591
C 1.475 -3.442 1.554
H 4.306 -2.321 1.543
C 2.589 -4.402 1.816

Structure: N[C@]1(/C=C/c2onc3c2CCCC3)CCC[C@H](CO)O1

42
C15H22N2O3
H -4.309 -0.854 1.340
O -2.949 -3.212 -3.001
H 2.952 1.215 2.648
C 0.534 0.114 0.264
H 5.799 1.489 -0.639
H -2.832 1.294 -0.259
N -1.599 -1.577 0.938
H -2.474 0.826 1.403
C -2.838 0.459 0.444
O 1.810 1.385 -1.332
C 5.115 2.158 -0.113
H -3.626 -2.567 -0.523
C 1.753 0.789 -0.122
C 5.385 2.078 1.392
N 3.063 1.983 -1.489
H -2.457 -1.955 1.314
H 5.283 3.161 -0.501
H 4.847 2.882 1.902
C 4.936 0.733 1.965
C -1.849 -0.589 -0.078
C 2.934 0.969 0.534
H 0.540 -0.369 1.232
H -2.099 -2.785 -2.859
H -4.939 0.701 0.851
C -4.679 -0.704 -0.776
O -2.356 -1.141 -1.311
H -4.750 0.079 -1.535
H 6.447 2.233 1.581
H -3.975 -1.437 -3.315
C 3.712 1.725 -0.383
C -0.567 0.072 -0.494
H -4.886 -2.788 -2.617
H 5.413 -0.071 1.398
H -0.591 0.562 -1.458
C -4.255 -0.095 0.555
C -3.652 -1.725 -1.227
H 3.124 -0.451 2.130
C 3.414 0.573 1.893
H -5.658 -1.181 -0.694
H -1.058 -2.341 0.554
H 5.265 0.635 2.999
C -3.927 -2.272 -2.610

Structure: N[C@]1(/C=C/c2onc3c2CCCC3)CCC[C@@H](CO)O1

42
C15H22N2O3
H 1.911 -3.628 3.142
C -1.380 3.441 -2.990
H 1.369 -2.286 -0.879
C -0.952 2.291 -2.139
H 4.200 -3.418 2.582
H -1.117 -2.362 1.063
H -3.163 4.060 -4.029
H 3.405 -1.791 0.436
C 1.231 -0.194 1.715
C 2.182 -2.752 2.550
H 2.318 -1.851 4.510
C 1.223 -0.515 3.201
O 0.234 0.926 -0.972
N 1.701 -1.529 -0.292
H -2.704 2.394 -4.335
H 0.249 -0.914 3.494
C 0.864 -1.453 0.909
H 3.287 -1.051 3.274
H -1.412 4.342 -2.373
C -3.313 1.310 -1.917
H -3.890 1.063 -1.025
H 1.610 -0.670 -0.822
O 1.058 -2.641 1.662
H -3.738 3.408 -1.652
H 1.393 0.391 3.781
H -3.534 0.542 -2.662
N 0.284 2.075 -1.769
C -1.383 -0.702 -0.148
H 2.233 0.128 1.426
C -0.621 -1.517 0.602
C -3.730 2.678 -2.466
C 2.326 -1.528 3.470
C 3.475 -3.105 1.828
H 0.542 0.611 1.471
H 3.281 -3.961 1.172
C -2.773 3.158 -3.557
H -0.651 3.618 -3.779
H -2.434 -0.953 -0.227
C -1.044 0.486 -0.898
H -4.747 2.620 -2.853
O 4.056 -2.037 1.119
C -1.847 1.318 -1.623

Structure: N[C@]1(/C=C\c2onc3c2CCCC3)CCC[C@H](CO)O1

15
C4H8N2O
H -0.918 -0.565 -2.009
N 0.532 -1.290 0.982
C -0.166 -0.417 0.084
C -1.669 -0.539 0.083
H -2.249 0.357 -0.077
H -0.755 -2.157 -1.122
C 0.380 0.928 -0.181
O 1.788 2.611 -0.015
N 1.459 1.303 0.382
H -0.148 1.594 -0.860
H 1.478 -1.429 0.648
H -2.074 -1.245 0.791
H 0.621 -0.841 1.885
H 2.597 2.777 0.473
C -0.877 -1.087 -1.065

Structure: NC1(/C=N/O)CC1